Computed geometry and vibrations (isolated molecules, Å, at the energy minimum):

CC[C@@]1(C(N)=O)[C@H](Nc2cnno2)C[C@@H](CN)[C@@H]1CO, C12H21N5O3

Frequencies (harmonic, cm-1): 19, 44, 46, 55, 93, 112, 123, 132, 159, 178, 185, 209, 216, 228, 249, 250, 266, 282, 306, 313, 336, 342, 390, 415, 418, 444, 487, 515, 519, 560, 587, 604, 648, 659, 678, 687, 716, 719, 739, 765, 794, 813, 853, 886, 933, 940, 941, 954, 980, 1018, 1024, 1041, 1044, 1078, 1080, 1099, 1104, 1109, 1133, 1134, 1139, 1149, 1172, 1190, 1196, 1228, 1257, 1283, 1301, 1305, 1320, 1326, 1332, 1345, 1354, 1361, 1369, 1380, 1398, 1414, 1417, 1422, 1424, 1426, 1462, 1495, 1500, 1501, 1509, 1513, 1515, 1516, 1637, 1643, 1661, 1725, 2996, 3010, 3016, 3030, 3046, 3057, 3058, 3059, 3063, 3083, 3110, 3115, 3118, 3143, 3300, 3497, 3534, 3570, 3583, 3690, 3840
Zero-point energy: 913.7 kJ/mol
Entropy at 298.15 K (vibrations below 60 cm^-1 counted as 60): 604.7 J/(mol K)
Rotational constants (GHz): 0.514, 0.237, 0.191

41
CC[C@@]1(C(N)=O)[C@H](Nc2cnno2)C[C@@H](CN)[C@@H]1CO C12H21N5O3
H 1.78 -1.13 -2.75
H 1.40 -1.86 0.21
C 1.58 -1.83 -1.94
H 0.60 -2.28 -2.11
C 0.69 0.06 -0.39
N -1.38 -0.73 -1.62
C -0.94 0.57 2.85
H 3.50 0.68 1.58
C 1.64 -1.14 -0.58
H 1.69 2.61 0.62
H 1.85 2.07 2.29
N 0.05 0.89 3.87
N -3.93 -3.12 -1.10
H -3.44 -1.33 -3.68
C 0.91 1.10 -1.50
H -0.83 -1.28 0.28
O 3.23 1.34 0.93
H -2.48 0.42 0.79
H -0.52 2.26 1.60
H -1.69 1.57 -0.30
H -0.13 0.37 4.72
H -0.02 1.87 4.13
C 1.90 1.74 1.25
H 2.33 -2.61 -1.99
C -3.35 -1.78 -2.70
H -1.32 0.02 -2.30
N 2.19 1.47 -1.72
H -1.95 0.91 3.10
O -2.73 -2.32 -0.66
C -2.45 -1.54 -1.69
O -0.01 1.55 -2.18
H 2.34 2.20 -2.38
N -4.20 -2.75 -2.25
C -1.52 0.75 0.40
H 2.66 -0.80 -0.39
C 0.85 0.66 1.04
C -0.54 1.17 1.50
H 1.13 -0.17 1.69
H 2.90 1.28 -1.03
H -0.98 -0.52 2.75
C -0.80 -0.38 -0.34

CC[C@@]1(C(N)=O)[C@H](Nc2cnno2)C[C@H](CN)[C@@H]1CO, C12H21N5O3

Frequencies (harmonic, cm-1): 21, 35, 50, 65, 92, 111, 135, 145, 160, 184, 196, 207, 221, 238, 248, 259, 266, 276, 287, 297, 328, 343, 357, 394, 412, 446, 525, 530, 540, 576, 585, 602, 637, 662, 674, 704, 716, 733, 756, 770, 780, 792, 812, 880, 917, 946, 961, 971, 1001, 1016, 1020, 1044, 1054, 1063, 1092, 1096, 1099, 1112, 1119, 1137, 1147, 1165, 1187, 1197, 1212, 1234, 1264, 1278, 1292, 1307, 1318, 1327, 1336, 1347, 1355, 1373, 1380, 1388, 1401, 1409, 1420, 1427, 1433, 1454, 1484, 1493, 1496, 1506, 1510, 1516, 1524, 1534, 1626, 1641, 1656, 1723, 3009, 3012, 3034, 3038, 3046, 3049, 3060, 3071, 3078, 3083, 3095, 3123, 3124, 3126, 3303, 3496, 3580, 3581, 3597, 3607, 3750
Zero-point energy: 914.6 kJ/mol
Entropy at 298.15 K (vibrations below 60 cm^-1 counted as 60): 602.1 J/(mol K)
Rotational constants (GHz): 0.661, 0.206, 0.197

41
CC[C@@]1(C(N)=O)[C@H](Nc2cnno2)C[C@H](CN)[C@@H]1CO C12H21N5O3
H -1.81 2.19 -0.17
C -0.49 -0.65 -1.01
C 2.38 0.19 -1.54
C 0.14 -1.06 1.42
C 1.96 -0.39 -0.19
H 2.33 3.20 -0.35
C -0.54 -2.12 -1.36
H -4.17 -1.13 -1.65
H 0.20 1.36 2.45
O -0.58 -0.62 2.31
C 0.05 1.21 0.37
H 0.49 1.79 -0.44
H -0.09 -0.14 -1.89
C -2.92 -0.82 -0.06
H 3.47 0.19 -1.61
C 2.40 3.19 0.72
H -4.15 -2.37 -0.62
H 0.42 -2.84 2.34
C 0.47 -0.26 0.15
H 0.47 -2.49 -1.53
O -1.25 -2.35 -2.56
N 3.36 3.88 1.40
H 1.21 -2.73 0.80
H -1.92 1.10 1.21
H 2.00 -0.41 -2.37
N 3.26 3.75 2.63
C -1.47 1.24 0.23
C -1.84 0.05 -0.70
N 0.50 1.82 1.60
H 2.28 -1.43 -0.18
H -3.65 -0.17 0.43
H 2.05 1.21 -1.69
C 1.61 2.58 1.67
N 0.68 -2.30 1.53
O 2.08 2.87 2.87
H -2.25 0.43 -1.64
H -2.19 -2.25 -2.30
H -2.50 -1.45 0.72
H -0.97 -2.71 -0.55
H 2.53 0.10 0.60
N -3.56 -1.69 -1.07

CC[C@@]1(C(N)=O)CC[C@H]1[C@@H](O)C(N)=O, C9H16N2O3

Frequencies (harmonic, cm-1): 44, 60, 70, 104, 128, 137, 178, 196, 217, 236, 262, 274, 310, 335, 353, 368, 390, 410, 477, 528, 558, 574, 600, 634, 656, 668, 706, 754, 780, 808, 851, 888, 918, 948, 971, 1016, 1023, 1040, 1089, 1097, 1103, 1121, 1144, 1167, 1182, 1205, 1233, 1255, 1269, 1294, 1298, 1327, 1341, 1370, 1373, 1403, 1420, 1430, 1485, 1487, 1492, 1507, 1512, 1512, 1597, 1626, 1723, 1760, 3027, 3037, 3042, 3045, 3054, 3086, 3094, 3110, 3114, 3122, 3155, 3562, 3596, 3606, 3741, 3747
Zero-point energy: 672.5 kJ/mol
Entropy at 298.15 K (vibrations below 60 cm^-1 counted as 60): 504.7 J/(mol K)
Rotational constants (GHz): 1.148, 0.469, 0.420

30
CC[C@@]1(C(N)=O)CC[C@H]1[C@@H](O)C(N)=O C9H16N2O3
H -1.91 -0.12 1.99
H 1.52 -0.53 -1.48
H -0.89 1.97 1.04
C -0.34 0.62 -0.59
C 0.99 1.27 -0.91
C -1.73 -0.06 0.91
H -1.93 -2.66 0.63
N 1.14 2.47 -3.01
H 1.05 3.28 -3.58
C -0.36 -0.58 0.40
H -1.14 -3.74 -0.48
H 1.67 1.67 -3.30
H 1.35 -1.45 3.31
C 0.73 -0.51 1.47
C 0.60 -1.59 2.54
H -0.81 0.32 -1.53
O 0.19 3.50 -1.22
O 0.65 -2.12 -1.11
C -1.37 1.33 0.32
N -1.20 -2.84 -0.04
O 1.83 0.39 -1.62
H -2.57 -0.51 0.38
C -0.26 -1.91 -0.31
H 0.68 0.48 1.94
H 0.75 -2.58 2.11
H -0.38 -1.57 3.02
H -2.16 1.89 -0.18
C 0.74 2.54 -1.72
H 1.47 1.60 0.01
H 1.70 -0.58 0.99

CC[C@@]1(C(N)=O)CC[C@H]1[C@H](O)C(N)=O, C9H16N2O3

Frequencies (harmonic, cm-1): 50, 67, 88, 112, 129, 163, 186, 200, 218, 236, 260, 272, 319, 331, 346, 366, 403, 437, 483, 522, 553, 572, 601, 645, 652, 678, 720, 757, 771, 809, 838, 894, 896, 950, 974, 1016, 1022, 1037, 1087, 1097, 1099, 1117, 1148, 1159, 1187, 1204, 1238, 1266, 1272, 1292, 1319, 1335, 1341, 1372, 1373, 1409, 1419, 1432, 1489, 1491, 1497, 1510, 1513, 1519, 1591, 1627, 1721, 1753, 3020, 3036, 3038, 3054, 3054, 3091, 3094, 3111, 3115, 3122, 3162, 3540, 3594, 3605, 3741, 3746
Zero-point energy: 673.3 kJ/mol
Entropy at 298.15 K (vibrations below 60 cm^-1 counted as 60): 497.9 J/(mol K)
Rotational constants (GHz): 1.002, 0.552, 0.512

30
CC[C@@]1(C(N)=O)CC[C@H]1[C@H](O)C(N)=O C9H16N2O3
N -3.03 0.54 1.29
C -0.79 1.45 1.36
H -1.14 -0.20 -1.29
H -0.31 2.00 -1.42
H -0.12 -0.10 2.36
O 1.13 -1.33 1.83
H 0.25 -2.91 -0.92
H 1.29 1.43 1.11
H -1.16 -2.57 -1.92
C -2.14 1.33 0.66
H 2.88 -1.49 -0.79
H 3.13 -2.31 0.72
H -1.16 -1.18 0.17
C 0.70 -0.17 -0.20
H 2.48 0.73 -1.16
H -2.76 0.13 2.17
C 0.43 1.21 0.48
O -2.39 1.95 -0.36
C -0.24 -2.14 -1.52
O -0.74 0.64 2.52
C 1.50 -1.10 0.68
H 1.18 2.82 -0.90
N 2.60 -1.66 0.16
H 0.41 -1.91 -2.37
H -3.97 0.50 0.95
H -0.75 2.49 1.68
C -0.55 -0.90 -0.70
H 1.24 0.26 -2.36
C 0.63 1.88 -0.89
C 1.41 0.62 -1.34

CC[C@@]1(C(N)=O)CCC[C@@H](C(F)(F)F)CC1, C11H18F3NO

Frequencies (harmonic, cm-1): 26, 42, 59, 80, 121, 156, 162, 176, 190, 209, 229, 258, 271, 294, 329, 362, 375, 391, 430, 439, 458, 480, 503, 558, 562, 573, 585, 686, 705, 752, 778, 798, 832, 872, 877, 916, 922, 973, 1004, 1014, 1050, 1069, 1075, 1085, 1106, 1118, 1131, 1145, 1165, 1199, 1217, 1241, 1250, 1270, 1290, 1294, 1306, 1328, 1353, 1356, 1361, 1373, 1386, 1393, 1400, 1412, 1424, 1433, 1489, 1495, 1498, 1502, 1506, 1513, 1516, 1520, 1623, 1750, 3014, 3027, 3030, 3036, 3041, 3046, 3050, 3055, 3069, 3076, 3084, 3094, 3098, 3110, 3119, 3127, 3611, 3750
Zero-point energy: 756.8 kJ/mol
Entropy at 298.15 K (vibrations below 60 cm^-1 counted as 60): 533.5 J/(mol K)
Rotational constants (GHz): 1.054, 0.274, 0.256

34
CC[C@@]1(C(N)=O)CCC[C@@H](C(F)(F)F)CC1 C11H18F3NO
C -0.20 -0.24 1.39
C 2.95 -1.58 -0.45
H -0.75 -0.69 -1.50
H -2.12 -0.68 0.49
H 2.31 0.29 0.40
F -2.89 3.58 -0.95
C 2.05 -0.77 0.47
N 0.51 -3.14 1.19
C 0.17 -0.23 -1.13
H 2.73 -2.65 -0.39
H 0.31 -4.12 1.14
C 0.54 -0.89 0.21
H 0.32 0.69 1.65
H 0.93 -0.49 -1.86
H -1.42 2.19 1.29
H -2.99 1.70 0.67
H 1.17 -2.82 1.88
H 4.00 -1.44 -0.18
C 0.12 -2.37 0.14
C -1.92 1.48 0.62
H 2.84 -1.28 -1.49
H 0.29 1.69 -2.06
F -1.37 3.41 -2.46
H -0.09 -0.89 2.26
C -1.68 0.07 1.16
H -2.09 1.17 -1.50
H -2.21 -0.02 2.10
H 0.67 1.75 -0.36
O -0.55 -2.83 -0.76
C -1.63 3.17 -1.17
H 2.26 -1.04 1.52
C -1.44 1.72 -0.81
C 0.00 1.29 -1.09
F -0.83 3.98 -0.45

CC[C@@]1(C(N)=O)CCC[C@H](C(F)(F)F)CC1, C11H18F3NO

Frequencies (harmonic, cm-1): 34, 52, 59, 92, 100, 148, 169, 181, 213, 229, 238, 257, 270, 309, 325, 338, 370, 392, 413, 439, 465, 486, 524, 554, 562, 574, 586, 688, 705, 756, 775, 801, 832, 869, 879, 904, 931, 975, 1003, 1019, 1053, 1063, 1079, 1100, 1104, 1113, 1136, 1149, 1170, 1205, 1216, 1231, 1249, 1277, 1297, 1303, 1311, 1333, 1350, 1362, 1371, 1376, 1383, 1393, 1401, 1408, 1424, 1433, 1482, 1490, 1492, 1498, 1502, 1509, 1514, 1515, 1626, 1754, 3015, 3026, 3027, 3032, 3035, 3040, 3043, 3058, 3063, 3066, 3080, 3094, 3106, 3117, 3119, 3128, 3607, 3744
Zero-point energy: 757.2 kJ/mol
Entropy at 298.15 K (vibrations below 60 cm^-1 counted as 60): 532.1 J/(mol K)
Rotational constants (GHz): 0.991, 0.280, 0.269

34
CC[C@@]1(C(N)=O)CCC[C@H](C(F)(F)F)CC1 C11H18F3NO
H 2.71 -2.18 1.40
H 2.17 -0.92 2.50
H 0.29 -2.87 1.08
H 1.89 -2.60 2.90
F -2.29 4.01 -0.68
N 1.37 -2.70 -1.36
C -0.91 2.16 -0.17
H -0.21 -1.52 2.07
C 1.56 -1.43 -0.88
H 1.95 0.53 0.70
C 1.91 -1.89 2.08
H 1.98 -3.00 -2.10
O 2.51 -0.76 -1.24
H 0.52 -3.20 -1.19
F -0.98 3.32 -2.24
C -0.88 -1.05 -0.51
H -1.83 -0.09 1.19
H -3.00 1.69 -0.18
C 0.87 0.49 0.54
H -0.96 2.43 0.89
C 0.52 -0.94 0.13
H -0.82 -0.80 -1.58
H 0.54 1.22 -1.48
C 0.56 -1.86 1.37
C -1.09 3.47 -0.91
C -2.07 1.22 -0.51
C -1.97 -0.17 0.11
H 0.41 0.70 1.51
H -2.93 -0.66 -0.04
H -1.20 -2.09 -0.46
F -0.18 4.38 -0.54
C 0.48 1.59 -0.45
H 1.21 2.39 -0.38
H -2.13 1.12 -1.59